Deprotonation enthalpies, computed (isolated molecules, 298.15 K, machine-learned potential, ±2 kJ/mol)

**CCCC(CC(C)C)C(=O)OC**

ion formed: atom | deprotonation enthalpy (kJ/mol)
- CCC[C-](CC(C)C)C(=O)OC: C | 1544

**CCCC(CC(N)=O)C(F)(F)F**

- CCCC(CC([NH-])=O)C(F)(F)F: N | 1469
- CCCC([CH-]C(N)=O)C(F)(F)F: C | 1513

**CCCC(CCC(N)=O)C1CC1**

- CCCC(CCC([NH-])=O)C1CC1: N | 1500
- CCCC(C[CH-]C(N)=O)C1CC1: C | 1559